Conformers, calculated (gas phase, atoms numbered as in the SMILES, hydrogens last, ±0.4 kJ/mol)

NS(=O)(=O)[C@H]1CCC[C@H](OC(F)(F)F)CCN1

conformer,shape,energy above the lowest (kJ/mol)
1,H18-N1-S2-O3 132°; N1-S2-C5-C6 -179°; C8-C9-O10-C11 101°; C9-O10-C11-F12 -176°,0.00
2,H18-N1-S2-O3 125°; N1-S2-C5-C6 -56°; C8-C9-O10-C11 99°; C9-O10-C11-F12 64°,1.77
3,H18-N1-S2-O3 133°; N1-S2-C5-C6 -179°; C8-C9-O10-C11 171°; C9-O10-C11-F12 -38°,5.44
4,H18-N1-S2-O3 125°; N1-S2-C5-C6 -55°; C8-C9-O10-C11 170°; C9-O10-C11-F12 84°,7.28
5,H18-N1-S2-O3 -129°; N1-S2-C5-C6 67°; C8-C9-O10-C11 130°; C9-O10-C11-F12 -63°,8.93

O=C(Nc1nnc[nH]1)c1nnco1

conformer,shape,energy above the lowest (kJ/mol)
1,O1-C2-N3-C4 0°; C2-N3-C4-N5 180°; O1-C2-C9-N10 -180°; hydrogen bond N8-H···O1 2.11 Å,0.00
2,O1-C2-N3-C4 0°; C2-N3-C4-N5 -180°; O1-C2-C9-N10 -1°; hydrogen bond N8-H···O1 2.10 Å,14.75
3,O1-C2-N3-C4 179°; C2-N3-C4-N5 -179°; O1-C2-C9-N10 -180°; hydrogen bond N8-H···N10 1.88 Å,28.12

COC(=O)[C@H]1CO[C@H]2CNCC[C@H]21

conformer,shape,energy above the lowest (kJ/mol)
1,C1-O2-C3-O4 -1°; O2-C3-C5-C6 171°; O7 on C8 axial; C5 on C13 equatorial,0.00
2,C1-O2-C3-O4 0°; O2-C3-C5-C6 32°; O7 on C8 axial; C5 on C13 equatorial,4.70
3,C1-O2-C3-O4 1°; O2-C3-C5-C6 -11°; O7 on C8 axial; C5 on C13 equatorial,5.31
4,C1-O2-C3-O4 -1°; O2-C3-C5-C6 174°; O7 on C8 axial; C5 on C13 equatorial,8.34
5,C1-O2-C3-O4 0°; O2-C3-C5-C6 30°; O7 on C8 axial; C5 on C13 equatorial,11.34

COC(=O)[C@H]1CO[C@H]2CNCC[C@@H]21

conformer,shape,energy above the lowest (kJ/mol)
1,C1-O2-C3-O4 0°; O2-C3-C5-C6 155°; O7 on C8 equatorial; C5 on C13 equatorial,0.00
2,C1-O2-C3-O4 1°; O2-C3-C5-C6 71°; O7 on C8 equatorial; C5 on C13 equatorial,0.79
3,C1-O2-C3-O4 -1°; O2-C3-C5-C6 153°; O7 on C8 equatorial; C5 on C13 equatorial,1.36
4,C1-O2-C3-O4 0°; O2-C3-C5-C6 143°; O7 on C8 equatorial; C5 on C13 equatorial,1.44
5,C1-O2-C3-O4 1°; O2-C3-C5-C6 70°; O7 on C8 equatorial; C5 on C13 equatorial,2.26

COC(=O)[C@H]1CO[C@@H]2CNCC[C@H]21

conformer,shape,energy above the lowest (kJ/mol)
1,C1-O2-C3-O4 -1°; O2-C3-C5-C6 152°; O7 on C8 equatorial; C5 on C13 equatorial,0.00
2,C1-O2-C3-O4 -2°; O2-C3-C5-C6 156°; O7 on C8 equatorial; C5 on C13 equatorial,0.19
3,C1-O2-C3-O4 1°; O2-C3-C5-C6 -38°; O7 on C8 equatorial; C5 on C13 equatorial,4.63
4,C1-O2-C3-O4 1°; O2-C3-C5-C6 -39°; O7 on C8 equatorial; C5 on C13 equatorial,5.54

CS[C@H]1CCS[C@]2(C(C)(C)C)C[C@H](C(N)=O)CCC[C@@H]12

conformer,shape,energy above the lowest (kJ/mol)
1,C1-S2-C3-C4 128°; S6-C7-C8-C9 53°; C12-C13-C14-N15 80°; C13-C14-N15-H41 -21°,0.00
2,C1-S2-C3-C4 61°; S6-C7-C8-C9 52°; C12-C13-C14-N15 80°; C13-C14-N15-H41 -165°,1.32
3,C1-S2-C3-C4 78°; S6-C7-C8-C9 161°; C12-C13-C14-N15 131°; C13-C14-N15-H41 -7°; S2 on C3 axial; C8 on C7 axial; C12 on C7 equatorial; C19 on C20 equatorial,16.34
4,C1-S2-C3-C4 82°; S6-C7-C8-C9 41°; C12-C13-C14-N15 -52°; C13-C14-N15-H41 14°; S2 on C3 axial; C8 on C7 axial; C12 on C7 equatorial; C19 on C20 equatorial,17.77